Geometry (calculated, gas phase, Å, at the energy minimum):

C#CN1C[C@@H](C=C)CC1=O, C8H9NO

19
C#CN1C[C@@H](C=C)CC1=O C8H9NO
C 0.8145 0.2634 -1.2225
N 0.1691 1.3636 0.7234
H 0.1302 0.5006 -2.0409
H 1.7612 -0.0468 -1.6545
H -0.3847 3.9475 3.1819
C -0.0347 2.3351 1.6314
H -1.6142 0.3082 0.3388
C -0.2301 3.1867 2.4597
C 0.9867 1.5185 -0.3914
C -0.4260 -3.1122 -0.8239
H -0.6629 -0.3008 1.7048
H -1.0581 -3.8280 -1.3281
H -1.4664 -1.4392 -1.5314
C 0.1962 -0.7590 -0.2647
C -0.6394 -1.8019 -0.9283
H 0.9981 -1.2414 0.2969
C -0.6011 0.1237 0.7058
H 0.3927 -3.4998 -0.2317
O 1.6690 2.4819 -0.6250

Rotational constants (GHz): 2.878, 0.822, 0.661

C#CN1C[C@@H](Cc2ccccc2)CC1=O, C13H13NO

28
C#CN1C[C@@H](Cc2ccccc2)CC1=O C13H13NO
H -1.1717 -1.2174 0.1046
H 4.0176 -0.9056 2.8066
H -3.6428 3.7529 1.5764
N -1.9704 1.4192 -0.6105
H 0.6313 0.0509 -2.0045
C -2.6153 0.6541 -1.5748
C 3.1596 -0.9700 2.1530
C -0.5127 1.3286 -0.6815
H -0.2097 -2.1001 -1.0694
H -1.3745 0.4634 -3.2795
H -0.1078 2.1829 -1.2275
H -0.0870 1.3204 0.3197
H 2.3553 -1.6684 -1.0641
C -2.6070 2.2865 0.1962
H 4.3123 -1.5182 0.4258
H 1.7471 -0.4555 3.6845
H -1.8401 -1.0848 -2.5732
H -0.2099 -0.6072 2.1895
C 3.3246 -1.3127 0.8141
O -3.8062 0.6103 -1.7490
C 1.8852 -0.7167 2.6448
C -0.2450 -1.1855 -0.4739
C 0.9351 -1.1378 0.4565
C -3.1498 3.0678 0.9344
C -0.2953 0.0099 -1.4338
C -1.5252 -0.0708 -2.3396
C 2.2205 -1.3954 -0.0246
C 0.7819 -0.8009 1.8001

Rotational constants (GHz): 1.253, 0.339, 0.289

C#CN1C[C@@H](Cl)CC1=O, C6H6ClNO

15
C#CN1C[C@@H](Cl)CC1=O C6H6ClNO
H -0.7156 -0.7540 -2.3669
C 0.9889 0.2266 -1.3814
H -0.7546 -1.7304 -0.1711
C -0.3314 -0.0157 3.2472
N 0.0184 0.0144 0.7231
C -0.9020 -0.6477 -0.1926
C -0.1535 0.0055 2.0571
Cl -1.3938 1.4301 -1.8738
H 1.3427 1.0493 -1.9929
O 2.0671 1.0734 0.6480
H 1.5864 -0.6602 -1.6045
H -0.4774 -0.0214 4.2978
C -0.4908 -0.0798 -1.5488
C 1.1483 0.5289 0.0970
H -1.9327 -0.4190 0.0618

Rotational constants (GHz): 2.332, 1.017, 0.845